**Computed heats of reaction (isolated molecules, 298.15 K, ±0.03 eV)**

reaction: type; heat of reaction (eV); ΔG (eV)
C1CON(C2CC2)C1 + ClCl = ClC1CC1N1CCCO1 + Cl: chlorination of a saturated carbon; -1.184; -1.167
C1CON(C2CC2)C1 + [H][H] = CC(C)N1CCCO1: opening of the three-membered ring with hydrogen; -1.673; -1.322
C1CON(C2CO2)C1 + ClCl = ClC1(N2CCCO2)CO1 + Cl: chlorination of a saturated carbon; -1.293; -1.254
C1CON(C2CO2)C1 + ClCl = ClC1OC1N1CCCO1 + Cl: chlorination of a saturated carbon; -1.408; -1.370
C=C(C)N1CCCO1 + [H][H] = CC(C)N1CCCO1: hydrogenation of the C=C bond; -1.229; -0.857
C=C(C)N1CCCO1 + ClCl = C=C(CCl)N1CCCO1 + Cl: chlorination of a saturated carbon; -1.148; -1.136
CC#CN1CCCO1 + C = C#CN1CCCO1 + CC: exchange of groups with methane; 0.282; 0.293
CC#CN1CCCO1 + [H][H] = CC=CN1CCCO1: hydrogenation of the C#C bond to C=C; -1.990; -1.551
CC(=O)CN1CCCO1 + ClCl = O=C(CCl)CN1CCCO1 + Cl: chlorination of a saturated carbon; -1.058; -1.023
CC(=O)CN1CCCO1 + C#N = CC(O)(C#N)CN1CCCO1: addition of hydrogen cyanide to the carbonyl group; -0.572; -0.052
CC(=O)ON1CCCO1 + ClCl = CC(=O)ON1OCCC1Cl + Cl: chlorination of a saturated carbon; -1.209; -1.193
CC(=O)ON1CCCO1 + C = CC + O=CON1CCCO1: exchange of groups with methane; 0.372; 0.328
CCN1CCCO1 + ClCl = CCN1CCC(Cl)O1 + Cl: chlorination of a saturated carbon; -1.440; -1.410
CCN1CCCO1 + ClCl = ClCCN1CCCO1 + Cl: chlorination of a saturated carbon; -1.227; -1.217